# Bond dissociation enthalpy by substituent (calculated, isolated molecules, 298.15 K, machine-learned potential, ±2 kJ/mol)

| substituent | molecule | product | bond dissociation enthalpy (kJ/mol) |
| --- | --- | --- | --- |
| dimethylamino | CN(C)c1ncc(C2CC2)cn1 | CN(C)c1n[c]c(C2CC2)cn1 + [H] | 436.8 |
| vinyl | C=Cc1ncc(C2CC2)cn1 | C=Cc1n[c]c(C2CC2)cn1 + [H] | 437.7 |
| ethyl | CCc1ncc(C2CC2)cn1 | CCc1n[c]c(C2CC2)cn1 + [H] | 438.2 |
| methyl | Cc1ncc(C2CC2)cn1 | Cc1n[c]c(C2CC2)cn1 + [H] | 438.2 |
| benzyl | c1ccc(Cc2ncc(C3CC3)cn2)cc1 | [c]1nc(Cc2ccccc2)ncc1C1CC1 + [H] | 439.1 |
| amino | Nc1ncc(C2CC2)cn1 | Nc1n[c]c(C2CC2)cn1 + [H] | 440.3 |
| ethynyl | C#Cc1ncc(C2CC2)cn1 | C#Cc1n[c]c(C2CC2)cn1 + [H] | 440.7 |
| isopropyl | CC(C)c1ncc(C2CC2)cn1 | CC(C)c1n[c]c(C2CC2)cn1 + [H] | 441.4 |
| mercapto | Sc1ncc(C2CC2)cn1 | Sc1n[c]c(C2CC2)cn1 + [H] | 441.8 |
| formyl | O=Cc1ncc(C2CC2)cn1 | O=Cc1n[c]c(C2CC2)cn1 + [H] | 442.9 |
| chloro | Clc1ncc(C2CC2)cn1 | Clc1n[c]c(C2CC2)cn1 + [H] | 444.1 |
| hydroxymethyl | OCc1ncc(C2CC2)cn1 | OCc1n[c]c(C2CC2)cn1 + [H] | 444.2 |
| hydroxy | Oc1ncc(C2CC2)cn1 | Oc1n[c]c(C2CC2)cn1 + [H] | 444.8 |
| cyano | N#Cc1ncc(C2CC2)cn1 | N#Cc1n[c]c(C2CC2)cn1 + [H] | 445.3 |
| methoxy | COc1ncc(C2CC2)cn1 | COc1n[c]c(C2CC2)cn1 + [H] | 445.3 |
| methylthio | CSc1ncc(C2CC2)cn1 | CSc1n[c]c(C2CC2)cn1 + [H] | 445.4 |
| carboxy | O=C(O)c1ncc(C2CC2)cn1 | O=C(O)c1n[c]c(C2CC2)cn1 + [H] | 448.3 |
| methylsulfonyl | CS(=O)(=O)c1ncc(C2CC2)cn1 | CS(=O)(=O)c1n[c]c(C2CC2)cn1 + [H] | 448.3 |
| bromo | Brc1ncc(C2CC2)cn1 | Brc1n[c]c(C2CC2)cn1 + [H] | 449.2 |
| trifluoromethyl | FC(F)(F)c1ncc(C2CC2)cn1 | FC(F)(F)c1n[c]c(C2CC2)cn1 + [H] | 450.0 |